Vibrations (computed, isolated molecules, harmonic)

**C=CC/C=N\C(=O)CBr, C6H8BrNO**

Vibrational wavenumbers, cm⁻¹: 33, 46, 57, 87, 134, 173, 210, 369, 396, 434, 496, 591, 637, 694, 785, 816, 887, 927, 937, 943, 974, 1028, 1056, 1116, 1160, 1232, 1254, 1268, 1303, 1320, 1421, 1455, 1462, 1483, 1687, 1724, 1751, 3054, 3106, 3120, 3124, 3146, 3170, 3204, 3240
Zero-point energy: 344 kJ/mol
Entropy at 298.15 K (vibrations below 60 cm^-1 counted as 60): 431.2 J/(mol K)
Rotational constants (GHz): 2.026, 0.568, 0.499

**C=C(C)COC(=O)/C=C\[SiH3], C7H12O2Si**

Vibrational wavenumbers, cm⁻¹: 26, 52, 71, 84, 141, 162, 188, 269, 274, 313, 320, 394, 424, 481, 554, 576, 648, 684, 719, 725, 803, 841, 861, 927, 932, 961, 967, 982, 993, 1001, 1015, 1032, 1063, 1086, 1167, 1262, 1265, 1327, 1384, 1413, 1423, 1460, 1486, 1502, 1508, 1640, 1714, 1756, 2226, 2272, 2280, 3036, 3056, 3102, 3118, 3136, 3147, 3148, 3191, 3237
Zero-point energy: 454 kJ/mol
Entropy at 298.15 K (vibrations below 60 cm^-1 counted as 60): 454.4 J/(mol K)
Rotational constants (GHz): 3.548, 0.435, 0.412